## Computed electron affinities of radicals (isolated molecules, 298.15 K, ±2 kJ/mol)

radical,anion,electron affinity (kJ/mol)
[CH2]C(=O)Oc1cc(O)on1,[CH2-]C(=O)Oc1cc(O)on1,234.5
CC(=O)Oc1cc([O])on1,CC(=O)Oc1cc([O-])on1,293.0